# Vibrations of CC(=O)OCNC(=O)[C@H](N)OC(F)(F)F, C6H9F3N2O4 (computed, gas phase, harmonic)

Harmonic vibrations (cm^-1): 20, 28, 48, 53, 61, 65, 88, 140, 171, 192, 258, 288, 321, 336, 367, 419, 430, 490, 500, 548, 578, 613, 634, 648, 662, 698, 721, 775, 843, 869, 900, 908, 994, 1045, 1056, 1075, 1104, 1137, 1165, 1180, 1230, 1245, 1274, 1291, 1328, 1346, 1400, 1409, 1428, 1447, 1480, 1487, 1488, 1549, 1678, 1788, 1792, 3068, 3092, 3112, 3143, 3184, 3191, 3522, 3614, 3624
Zero-point energy: 458 kJ/mol
Entropy at 298.15 K (vibrations below 60 cm^-1 counted as 60): 532.9 J/(mol K)
Rotational constants (GHz): 1.428, 0.237, 0.229